Conformers, computed (gas phase, atoms numbered as in the SMILES, hydrogens last, from a machine-learned potential, ±0.1 kcal/mol)

**CC(C)[C@H]1C[N@@]1C(C)C**

conformer,shape,ΔE (kcal/mol)
1,C1-C2-C4-C5 67°; C5-N6-C7-C8 157°,0.00
2,C1-C2-C4-C5 -153°; C5-N6-C7-C8 -69°,0.10
3,C1-C2-C4-C5 147°; C5-N6-C7-C8 160°,1.93
4,C1-C2-C4-C5 -7°; C5-N6-C7-C8 -68°,4.13

**CC(C)[C@H]1CN1C=O**

conformer,shape,ΔE (kcal/mol)
1,C1-C2-C4-C5 -147°; C5-N6-C7-O8 40°,0.00
2,C1-C2-C4-C5 -147°; C5-N6-C7-O8 38°,0.69
3,C1-C2-C4-C5 -29°; C5-N6-C7-O8 39°,0.90
4,C1-C2-C4-C5 -154°; C5-N6-C7-O8 -37°,1.31

19
CC(C)[C@H]1CN1C=O conformer 1, 0.00 kcal/mol
C -1.747 0.517 -0.729
C -0.850 0.196 0.460
C -0.902 1.297 1.512
C 0.566 -0.010 0.001
C 1.490 -0.972 0.670
N 0.893 -1.293 -0.613
C 1.697 -1.337 -1.744
O 2.813 -1.790 -1.782
H -2.782 0.639 -0.414
H -1.431 1.448 -1.205
H -1.706 -0.279 -1.472
H -1.182 -0.745 0.906
H -1.920 1.438 1.873
H -0.266 1.061 2.365
H -0.563 2.245 1.091
H 1.040 0.858 -0.451
H 2.551 -0.764 0.665
H 1.121 -1.549 1.505
H 1.178 -0.960 -2.637

19
CC(C)[C@H]1CN1C=O conformer 2, 0.69 kcal/mol
C -0.555 -1.680 -0.959
C 0.359 -1.083 0.106
C 1.716 -0.728 -0.483
C -0.336 0.099 0.740
C 0.351 1.319 1.256
N -0.361 1.355 -0.007
C -1.540 2.084 -0.099
O -1.737 3.147 0.435
H -1.528 -1.948 -0.546
H -0.714 -0.956 -1.761
H -0.114 -2.576 -1.394
H 0.501 -1.824 0.899
H 1.616 0.082 -1.206
H 2.138 -1.591 -0.996
H 2.424 -0.420 0.285
H -1.266 -0.147 1.245
H 1.424 1.400 1.178
H -0.107 1.855 2.076
H -2.272 1.611 -0.768

19
CC(C)[C@H]1CN1C=O conformer 3, 0.90 kcal/mol
C -0.854 -1.486 -0.729
C -0.580 0.004 -0.875
C -1.876 0.807 -0.844
C 0.360 0.538 0.178
C 0.483 -0.028 1.556
N 1.517 -0.263 0.566
C 2.755 0.346 0.727
O 3.321 0.490 1.782
H 0.071 -2.053 -0.653
H -1.458 -1.686 0.157
H -1.411 -1.848 -1.593
H -0.093 0.169 -1.840
H -2.384 0.672 0.112
H -2.551 0.476 -1.633
H -1.692 1.872 -0.982
H 0.546 1.606 0.112
H -0.096 -0.898 1.827
H 0.740 0.642 2.364
H 3.202 0.642 -0.232

19
CC(C)[C@H]1CN1C=O conformer 4, 1.31 kcal/mol
C 1.674 0.510 0.701
C 0.636 -0.278 -0.089
C 1.254 -0.875 -1.350
C -0.532 0.595 -0.472
C -1.875 -0.012 -0.700
N -1.636 0.823 0.459
C -1.667 0.276 1.730
O -2.431 -0.587 2.091
H 2.515 -0.127 0.975
H 2.060 1.335 0.100
H 1.255 0.929 1.615
H 0.253 -1.093 0.533
H 2.092 -1.522 -1.098
H 0.524 -1.460 -1.908
H 1.627 -0.084 -2.002
H -0.271 1.474 -1.052
H -2.538 0.402 -1.444
H -1.980 -1.072 -0.506
H -0.963 0.765 2.417